Computed bond strengths (isolated molecules, 298.15 K, some bonds left out, ±1.9 kJ/mol):

**OCC1CC(O)CO1**

bond	radicals formed	bond dissociation enthalpy (kJ/mol)
C-C	[CH2]O + OC1C[CH]OC1	353
C-H	OCC1CC(O)[CH]O1 + hydrogen atom ([H])	389
C-H	OC[C]1CC(O)CO1 + hydrogen atom ([H])	393
C-H	O[CH]C1CC(O)CO1 + hydrogen atom ([H])	393
C-O	OCC1C[CH]CO1 + hydroxyl radical ([OH])	395
C-H	OCC1C[C](O)CO1 + hydrogen atom ([H])	403
C-O	hydroxyl radical ([OH]) + [CH2]C1CC(O)CO1	405
C-H	OCC1[CH]C(O)CO1 + hydrogen atom ([H])	410
O-H	[O]CC1CC(O)CO1 + hydrogen atom ([H])	440
O-H	[O]C1COC(CO)C1 + hydrogen atom ([H])	442

**OCC1COC(Br)C1**

bond	radicals formed	bond dissociation enthalpy (kJ/mol)
C-Br	OCC1C[CH]OC1 + bromine atom ([Br])	290
C-C	[CH2]O + BrC1C[CH]CO1	356
C-O	hydroxyl radical ([OH]) + [CH2]C1COC(Br)C1	395
C-H	O[CH]C1COC(Br)C1 + hydrogen atom ([H])	397
C-H	OCC1[CH]OC(Br)C1 + hydrogen atom ([H])	402
C-H	OCC1CO[C](Br)C1 + hydrogen atom ([H])	406
C-H	OC[C]1COC(Br)C1 + hydrogen atom ([H])	410
O-H	[O]CC1COC(Br)C1 + hydrogen atom ([H])	441

**OCC1COC(C(F)(F)F)C1**

bond	radicals formed	bond dissociation enthalpy (kJ/mol)
C-C	[CH2]O + FC(F)(F)C1C[CH]CO1	360
C-H	O[CH]C1COC(C(F)(F)F)C1 + hydrogen atom ([H])	396
C-O	hydroxyl radical ([OH]) + [CH2]C1COC(C(F)(F)F)C1	397
C-H	OCC1CO[C](C(F)(F)F)C1 + hydrogen atom ([H])	397
C-C	OCC1C[CH]OC1 + F[C](F)F	399
C-H	OCC1[CH]OC(C(F)(F)F)C1 + hydrogen atom ([H])	399
C-H	OC[C]1COC(C(F)(F)F)C1 + hydrogen atom ([H])	415
C-H	OCC1[CH]C(C(F)(F)F)OC1 + hydrogen atom ([H])	418
O-H	[O]CC1COC(C(F)(F)F)C1 + hydrogen atom ([H])	443
C-F	OCC1COC([C](F)F)C1 + fluorine atom ([F])	535

**OCC1COC(F)C1**

bond	radicals formed	bond dissociation enthalpy (kJ/mol)
C-C	[CH2]O + FC1C[CH]CO1	356
C-H	O[CH]C1COC(F)C1 + hydrogen atom ([H])	392
C-O	hydroxyl radical ([OH]) + [CH2]C1COC(F)C1	394
C-H	OCC1[CH]OC(F)C1 + hydrogen atom ([H])	402
C-H	OC[C]1COC(F)C1 + hydrogen atom ([H])	411
C-H	OCC1[CH]C(F)OC1 + hydrogen atom ([H])	418
C-H	OCC1CO[C](F)C1 + hydrogen atom ([H])	421
O-H	[O]CC1COC(F)C1 + hydrogen atom ([H])	440
C-F	OCC1C[CH]OC1 + fluorine atom ([F])	491

**OOC1CC(Cl)CO1**

bond	radicals formed	bond dissociation enthalpy (kJ/mol)
O-O	hydroxyl radical ([OH]) + [O]C1CC(Cl)CO1	190
C-O	[O]O + ClC1C[CH]OC1	312
C-Cl	OOC1C[CH]CO1 + chlorine atom ([Cl])	345
O-H	[O]OC1CC(Cl)CO1 + hydrogen atom ([H])	373
C-H	OOC1CC(Cl)[CH]O1 + hydrogen atom ([H])	391
C-H	OOC1C[C](Cl)CO1 + hydrogen atom ([H])	406
C-H	OOC1[CH]C(Cl)CO1 + hydrogen atom ([H])	420

**OOC1CCCO1**

bond	radicals formed	bond dissociation enthalpy (kJ/mol)
O-O	hydroxyl radical ([OH]) + [O]C1CCCO1	190
C-O	[O]O + [CH]1CCCO1	314
O-H	[O]OC1CCCO1 + hydrogen atom ([H])	369
C-H	OOC1CC[CH]O1 + hydrogen atom ([H])	399
C-H	OOC1C[CH]CO1 + hydrogen atom ([H])	413
C-H	OOC1[CH]CCO1 + hydrogen atom ([H])	416